Deprotonation enthalpies, calculated (isolated molecules, 298.15 K, from a machine-learned potential, ±2 kJ/mol):

C1CCCC(NCC2CSCCCN2)CC1

ion formed: atom, deprotonation enthalpy (kJ/mol)
C1CCCC([N-]CC2CSCCCN2)CC1: N, 1581
C1CCCC(NCC2CSCCC[N-]2)CC1: N, 1588

C1CCCC23CNC2CCCC3CC1

C1CCCC23C[N-]C2CCCC3CC1: N, 1627

C1CCCC2CCNCCC2CC1

C1CCCC2CC[N-]CCC2CC1: N, 1624

C1CCCC2NC2CC1

C1CCCC2[N-]C2CC1: N, 1618

C1CCCC2NCC2CC1

C1CCCC2[N-]CC2CC1: N, 1638